# Geometry and vibrations (calculated, isolated molecules, Å, at the energy minimum)

## CSCc1ncsc1C(=O)N[C@H]1[C@@H](N)[C@@H]1Oc1ccccc1, C15H17N3O2S2

Frequencies (harmonic, cm-1): 8, 25, 32, 45, 54, 66, 70, 83, 101, 109, 167, 180, 190, 209, 229, 232, 271, 295, 309, 316, 339, 344, 365, 390, 418, 436, 493, 514, 566, 568, 583, 588, 616, 629, 673, 701, 716, 732, 760, 767, 780, 816, 820, 832, 836, 849, 868, 883, 888, 907, 944, 978, 980, 982, 998, 1001, 1017, 1022, 1046, 1057, 1086, 1104, 1110, 1134, 1164, 1168, 1175, 1195, 1208, 1233, 1265, 1266, 1276, 1279, 1293, 1324, 1332, 1355, 1359, 1360, 1370, 1446, 1460, 1469, 1483, 1490, 1492, 1532, 1548, 1568, 1640, 1650, 1663, 1709, 3038, 3088, 3124, 3129, 3142, 3149, 3165, 3183, 3190, 3203, 3205, 3211, 3220, 3228, 3514, 3574, 3598
Zero-point energy: 191.4 kcal/mol
Entropy at 298.15 K (vibrations below 60 cm^-1 counted as 60): 644.2 J/(mol K)
Rotational constants (GHz): 0.344, 0.159, 0.115

39
C15H17N3O2S2
H 1.9025 -1.3254 1.0202
H -1.6032 -0.3608 -1.5445
C -1.5142 1.4592 -0.2877
H -3.5940 1.8897 -0.8731
H -1.4684 -4.3553 3.0201
H -2.8013 1.4957 -3.3100
C 3.9737 2.7132 -2.1159
H -3.8709 -4.0732 2.4673
H -4.5894 -2.2139 0.9870
C -2.1864 0.2309 -0.8459
C 3.8297 0.8584 0.9454
S 4.2192 -0.8681 0.5449
C -0.8605 -2.6543 1.8620
H -0.1803 2.0390 -1.7587
H -0.5276 -0.8971 0.6717
H -2.4748 2.9877 -2.7391
H -1.6993 1.7134 0.7449
H 2.6629 -2.5334 -0.0431
C -1.7883 -3.5464 2.3797
C 2.5654 -1.4714 0.1711
S 2.2630 2.8243 -2.1766
C -3.5490 -2.3513 1.2445
O 0.8436 1.1459 1.0988
O -3.1076 -0.4742 -0.0810
H 2.1535 -0.9726 -0.7055
C 0.8936 1.5914 -0.0389
H 0.1873 -2.7615 2.1065
C -2.6056 -1.4676 0.7256
N -2.2767 2.0047 -2.6123
C 2.1763 1.9437 -0.6950
C -1.2574 -1.6062 1.0325
H 4.5833 3.1583 -2.8868
C -3.1373 -3.3863 2.0693
C 3.4485 1.6381 -0.2671
N 4.4572 2.0843 -1.0881
H 4.7522 1.2710 1.3489
N -0.2237 1.8009 -0.7789
C -2.6414 1.5814 -1.2867
H 3.0455 0.8880 1.6943

## CSc1[nH]c(N(C)C#N)nc1S(=O)(=O)[C@H](N)/C=C\c1nc(F)c[nH]1, C12H14FN7O2S2

Frequencies (harmonic, cm-1): 12, 20, 30, 50, 59, 64, 75, 90, 95, 104, 107, 132, 138, 144, 164, 188, 197, 214, 239, 253, 260, 272, 314, 323, 346, 351, 375, 403, 410, 455, 478, 486, 500, 520, 555, 569, 579, 601, 629, 654, 660, 687, 700, 717, 721, 725, 736, 738, 791, 795, 818, 876, 950, 983, 994, 999, 1002, 1030, 1039, 1055, 1082, 1126, 1134, 1149, 1156, 1161, 1195, 1210, 1252, 1286, 1298, 1325, 1331, 1340, 1349, 1356, 1363, 1368, 1379, 1440, 1463, 1472, 1478, 1488, 1495, 1500, 1522, 1527, 1562, 1615, 1631, 1645, 1701, 2285, 2983, 3056, 3067, 3152, 3152, 3170, 3172, 3180, 3192, 3300, 3476, 3510, 3604, 3616
Zero-point energy: 174.1 kcal/mol
Entropy at 298.15 K (vibrations below 60 cm^-1 counted as 60): 697.2 J/(mol K)
Rotational constants (GHz): 0.438, 0.110, 0.102

38
C12H14FN7O2S2
C 2.4745 2.0767 -1.8002
C -0.7748 -2.0378 -2.7327
O 1.5379 -1.5821 1.8183
C 0.8048 1.8390 0.0657
H 2.7135 0.0123 -1.4561
C 1.5322 0.8960 0.9663
N -1.3842 -1.0934 1.8061
H -3.6133 -0.7863 -0.4541
N -2.7588 -0.8505 0.0767
N -3.7084 -1.2493 2.2521
C 4.2074 0.9966 -2.6323
H 1.4678 2.1467 2.5598
H -3.0966 -0.4614 4.1055
N -5.9848 -1.0092 1.2641
F 5.0489 2.9099 -3.8189
C 4.1723 2.3054 -3.0314
H 1.6970 0.5684 2.9711
C -2.6261 -1.0653 1.4090
C -0.6647 -0.8802 0.6514
C -1.4827 -0.7249 -0.4455
H 0.6443 3.1358 -1.5541
H -1.5695 -2.7520 -2.5385
H -0.6390 -1.9307 -3.8067
H -4.4110 -1.6651 4.1559
H 2.6040 0.8701 0.7243
H 0.1565 -2.3464 -2.2688
C -4.9366 -1.1185 1.7547
O 1.5463 -1.1738 -0.6317
H -2.7332 -2.1753 3.8450
C 1.2467 2.3705 -1.0832
H -0.1523 2.1636 0.4546
N 1.2074 1.1939 2.3446
S -1.2293 -0.3907 -2.1341
S 1.0777 -0.8331 0.6912
N 3.1023 0.8729 -1.8271
H 4.8772 0.1874 -2.8491
C -3.4704 -1.3939 3.6893
N 3.1170 2.9749 -2.5410